# Effects of one substituent (computed, isolated molecules, 298.15 K, from a machine-learned potential, ±2 kJ/mol)

## Bond dissociation enthalpy

substituent	molecule	product	bond dissociation enthalpy (kJ/mol)
vinyl	C=CCOC(=O)NCC	C=C[CH]OC(=O)NCC + [H]	344.9
mercapto	CCNC(=O)OCS	CCNC(=O)O[CH]S + [H]	406.8
isopropyl	CCNC(=O)OCC(C)C	CCNC(=O)O[CH]C(C)C + [H]	411.2
tert-butyl	CCNC(=O)OCC(C)(C)C	CCNC(=O)O[CH]C(C)(C)C + [H]	412.1
methylsulfonyl	CCNC(=O)OCS(C)(=O)=O	CCNC(=O)O[CH]S(C)(=O)=O + [H]	413.8

substituent	molecule	product	bond dissociation enthalpy (kJ/mol)
formyl	CSCS(=O)(=O)NCC=O	CSCS(=O)(=O)N[CH]C=O + [H]	337.3
phenyl	CSCS(=O)(=O)NCc1ccccc1	CSCS(=O)(=O)N[CH]c1ccccc1 + [H]	348.6
acetyl	CSCS(=O)(=O)NCC(C)=O	CSCS(=O)(=O)N[CH]C(C)=O + [H]	349.5
methyl	CCNS(=O)(=O)CSC	C[CH]NS(=O)(=O)CSC + [H]	393.4
acetoxy	CSCS(=O)(=O)NCOC(C)=O	CSCS(=O)(=O)N[CH]OC(C)=O + [H]	427.2

## Deprotonation enthalpy

substituent	molecule	product	deprotonation enthalpy (kJ/mol)
nitro	O=[N+]([O-])CCCS	O=[N+]([O-])[CH-]CCS	1464.4
formyl	O=CCCCS	O=C[CH-]CCS	1499.1
acetyl	CC(=O)CCCS	CC(=O)[CH-]CCS	1504.5
carboxy	O=C(O)CCCS	O=C(O)[CH-]CCS	1517.1
cyano	N#CCCCS	N#C[CH-]CCS	1540.8